# Dissociation curves, computed (isolated molecules, molecules kept rigid in the shapes that they have in contact, zero with the same shapes far apart, machine-learned potential, ±0.4 kJ/mol)

## OCCCCS and CN, H···N

distance (Å)  interaction energy (kJ/mol)
1.53          -12.2
1.73          -30.5
1.93          -34.5
2.13          -32.4
2.33          -28.2
2.63          -21.5
2.93          -15.9
3.43          -9.7
3.93          -6.1
4.93          -2.8
5.93          -1.4
7.93          -0.6

## CC#CN1CC1 and CS, N···S

distance (Å)  interaction energy (kJ/mol)
2.89          -10.0
3.09          -16.0
3.29          -17.4
3.49          -16.6
3.69          -14.7
3.99          -11.6
4.29          -8.8
4.79          -5.5
5.29          -3.4
6.29          -1.4
7.29          -0.7
9.29          -0.3

## [F-] and CC, F···H

distance (Å)  interaction energy (kJ/mol)
1.45          -14.5
1.65          -31.3
1.85          -34.9
2.05          -33.0
2.25          -29.1
2.55          -22.8
2.85          -17.5
3.35          -11.4
3.85          -7.6
4.85          -3.7
5.85          -1.8
7.85          -0.6

## NCB(O)O and S, O···S

distance (Å)  interaction energy (kJ/mol)
3.16          -7.5
3.36          -13.7
3.56          -15.1
3.76          -14.4
3.96          -12.8
4.26          -10.2
4.56          -8.0
5.06          -5.3
5.56          -3.7
6.56          -1.9
7.56          -1.0
9.56          -0.5

## C=C(C)CCC and NC=O, C···H

distance (Å)  interaction energy (kJ/mol)
2.00          -13.2
2.20          -21.3
2.40          -23.2
2.60          -22.1
2.80          -19.8
3.10          -15.9
3.40          -12.3
3.90          -7.8
4.40          -4.9
5.40          -2.0
6.40          -0.9
8.40          -0.3

## [C-]#[N+]CC#N and CBr, C···Br

distance (Å)  interaction energy (kJ/mol)
3.10          -11.8
3.30          -19.0
3.50          -20.7
3.70          -19.7
3.90          -17.6
4.20          -14.1
4.50          -11.0
5.00          -7.3
5.50          -4.9
6.50          -2.4
7.50          -1.3
9.50          -0.5